## Reaction thermochemistry, calculated (isolated molecules, 298.15 K, from a machine-learned potential, ±0.03 eV)

reaction	heat of reaction (eV)
c1nnc2ocnc2n1 + ClCl → Clc1nnc2ocnc2n1 + Cl	-1.167
c1nnc2ocnc2n1 + ClCl → Clc1nc2ncnnc2o1 + Cl	-1.123
c1nnc2ocnc2n1 + O[N+](=O)[O-] → O=[N+]([O-])c1nnc2ocnc2n1 + O	-0.850
c1nnc2ocnc2n1 + O[N+](=O)[O-] → O=[N+]([O-])c1nc2ncnnc2o1 + O	-0.630